**Proton affinities of Cc1ccncc1C, computed (gas phase, 298.15 K, ±1.9 kJ/mol)**

{"ion_formed": "Cc1cc[nH+]cc1C", "atom": "N", "proton_affinity_kj_per_mol": 959.6}